Computed bond dissociation enthalpies (isolated molecules, 298.15 K, some bonds left out, from a machine-learned potential, ±0.02 eV)

[SiH3]OCCl

bond: radicals formed, bond dissociation enthalpy (eV)
- O-Si: [SiH3] + [O]CCl, 4.818
- C-O: [O][SiH3] + [CH2]Cl, 4.149
- C-H: [SiH3]O[CH]Cl + [H] (hydrogen atom), 4.134
- Si-H: [SiH2]OCCl + [H] (hydrogen atom), 4.036
- C-Cl: [CH2]O[SiH3] + [Cl] (chlorine atom), 3.598

CC(=O)NC(C)CC#N

- C-C: [CH2]C(C)NC(C)=O + [C]#N, 5.331
- N-H: CC(=O)[N]C(C)CC#N + [H] (hydrogen atom), 4.761
- C-H: [CH2]C(CC#N)NC(C)=O + [H] (hydrogen atom), 4.463
- C-H: [CH2]C(=O)NC(C)CC#N + [H] (hydrogen atom), 4.354
- C-N: CC([NH])=O + C[CH]CC#N, 4.254
- C-N: C[C]=O (acetyl radical) + CC([NH])CC#N, 4.244
- C-H: C[C](CC#N)NC(C)=O + [H] (hydrogen atom), 4.173
- C-H: CC(=O)NC(C)[CH]C#N + [H] (hydrogen atom), 4.166
- C-C: [CH3] (methyl radical) + CC(CC#N)N[C]=O, 3.887
- C-C: CC(=O)N[CH]CC#N + [CH3] (methyl radical), 3.750
- C-C: C[CH]NC(C)=O + [CH2]C#N, 3.416

C=CCCO[SiH2]C

- O-Si: C=CCC[O] + C[SiH2], 5.021
- C-H: [CH]=CCCO[SiH2]C + [H] (hydrogen atom), 4.811
- C-H: C=[C]CCO[SiH2]C + [H] (hydrogen atom), 4.683
- C-H: [CH2][SiH2]OCCC=C + [H] (hydrogen atom), 4.417
- C-C: [CH]=C (vinyl radical) + [CH2]CO[SiH2]C, 4.389
- C-O: [CH2]CC=C + C[SiH2][O], 4.196
- C-H: C=CC[CH]O[SiH2]C + [H] (hydrogen atom), 4.149
- Si-H: C=CCCO[SiH]C + [H] (hydrogen atom), 4.068
- C-Si: C=CCCO[SiH2] + [CH3] (methyl radical), 4.007
- C-H: C=C[CH]CO[SiH2]C + [H] (hydrogen atom), 3.757
- C-C: [CH2]C=C (allyl radical) + [CH2]O[SiH2]C, 3.154

O=P(O)(O)CC1CO1

- O-P: O=[P](O)CC1CO1 + [OH] (hydroxyl radical), 5.347
- O-H: [O]P(=O)(O)CC1CO1 + [H] (hydrogen atom), 5.029
- C-H: O=P(O)(O)CC1[CH]O1 + [H] (hydrogen atom), 4.569
- C-H: O=P(O)(O)C[C]1CO1 + [H] (hydrogen atom), 4.452
- C-C: [CH2]P(=O)(O)O + [CH]1CO1, 4.281
- C-H: O=P(O)(O)[CH]C1CO1 + [H] (hydrogen atom), 4.245
- C-P: O=[P](O)O + [CH2]C1CO1, 3.997

CC(C)CCCC(N)=O

- N-H: CC(C)CCCC([NH])=O + [H] (hydrogen atom), 4.874
- C-H: [CH2]C(C)CCCC(N)=O + [H] (hydrogen atom), 4.399
- C-H: CC(C)[CH]CCC(N)=O + [H] (hydrogen atom), 4.306
- C-H: CC(C)C[CH]CC(N)=O + [H] (hydrogen atom), 4.285
- C-N: CC(C)CCC[C]=O + [NH2] (amino radical), 4.269
- C-H: C[C](C)CCCC(N)=O + [H] (hydrogen atom), 4.188
- C-H: CC(C)CC[CH]C(N)=O + [H] (hydrogen atom), 4.086
- C-C: [CH2]C(C)C + [CH2]CC(N)=O, 3.866
- C-C: [CH3] (methyl radical) + C[CH]CCCC(N)=O, 3.810
- C-C: [CH2]CCC(C)C + N[C]=O, 3.795
- C-C: C[CH]C (isopropyl radical) + [CH2]CCC(N)=O, 3.795
- C-C: [CH2]CC(C)C + [CH2]C(N)=O, 3.737

CCC1C=C1

- C-H: CCC1[C]=C1 + [H] (hydrogen atom), 4.661
- C-H: [CH2]CC1C=C1 + [H] (hydrogen atom), 4.395
- C-H: CC[C]1C=C1 + [H] (hydrogen atom), 4.296
- C-H: C[CH]C1C=C1 + [H] (hydrogen atom), 4.117
- C-C: [CH2]C (ethyl radical) + [CH]1C=C1, 3.872
- C-C: [CH3] (methyl radical) + [CH2]C1C=C1, 3.682

CSc1cc(Cl)no1

- C-H: CSc1[c]c(Cl)no1 + [H] (hydrogen atom), 5.344
- C-Cl: CSc1c[c]no1 + [Cl] (chlorine atom), 4.235
- C-H: [CH2]Sc1cc(Cl)no1 + [H] (hydrogen atom), 4.158
- C-S: C[S] + Clc1c[c]on1, 4.025
- C-S: [CH3] (methyl radical) + [S]c1cc(Cl)no1, 2.904

CC(=O)c1cnno1

- C-H: CC(=O)c1[c]nno1 + [H] (hydrogen atom), 5.327
- C-H: [CH2]C(=O)c1cnno1 + [H] (hydrogen atom), 4.152
- C-C: [CH3] (methyl radical) + O=[C]c1cnno1, 3.883